## Bond dissociation enthalpy by substituent (calculated, gas phase, 298.15 K, ±2 kJ/mol)

{"substituent": "4-aminophenyl", "molecule": "CS(=O)(=O)C1CCC=C1c1ccc(N)cc1", "product": "CS(=O)(=O)C1C[CH]C=C1c1ccc(N)cc1 + [H]", "bond_dissociation_enthalpy_kj_per_mol": 334}
{"substituent": "formyl", "molecule": "CS(=O)(=O)C1CCC=C1C=O", "product": "CS(=O)(=O)C1C[CH]C=C1C=O + [H]", "bond_dissociation_enthalpy_kj_per_mol": 340}
{"substituent": "cyano", "molecule": "CS(=O)(=O)C1CCC=C1C#N", "product": "CS(=O)(=O)C1C[CH]C=C1C#N + [H]", "bond_dissociation_enthalpy_kj_per_mol": 343}
{"substituent": "H", "molecule": "CS(=O)(=O)C1C=CCC1", "product": "CS(=O)(=O)C1C=C[CH]C1 + [H]", "bond_dissociation_enthalpy_kj_per_mol": 352}
{"substituent": "fluoromethyl", "molecule": "CS(=O)(=O)C1CCC=C1CF", "product": "CS(=O)(=O)C1C[CH]C=C1CF + [H]", "bond_dissociation_enthalpy_kj_per_mol": 353}
{"substituent": "trifluoromethyl", "molecule": "CS(=O)(=O)C1CCC=C1C(F)(F)F", "product": "CS(=O)(=O)C1C[CH]C=C1C(F)(F)F + [H]", "bond_dissociation_enthalpy_kj_per_mol": 354}